**Computed electron affinities of radicals (gas phase, 298.15 K, from a machine-learned potential, ±0.7 kcal/mol)**

| radical | anion | electron affinity (kcal/mol) |
| --- | --- | --- |
| CC(C)(C)c1cccc(N=Cc2ccc3c(c2)=N[N]N=3)c1 | CC(C)(C)c1cccc(N=Cc2ccc3n[n-]nc3c2)c1 | 87.9 |